**Calculated enthalpies of isomers of C8H12O7P2 (isolated molecules, 298.15 K, machine-learned potential, ±0.03 eV)**

| isomer | ΔH relative to the lowest isomer listed (eV) |
| --- | --- |
| Cc1ccc(CO[P@](=O)(O)OP(=O)(O)O)cc1 | 0.000 |
| O=P(O)(O)O[P@](=O)(O)OCCc1ccccc1 | 0.014 |